**Geometry (computed, gas phase, Å, at the energy minimum)**

11
C2H2ClNO5
H 2.1527 0.4209 -0.4704
C 0.3192 -0.5713 0.0547
O -3.3345 1.0158 0.1069
C 1.8069 -0.5656 -0.1800
O -0.0208 0.6179 0.6767
H 2.0361 -1.3028 -0.9399
N -2.1827 0.9982 -0.1783
O -1.3805 0.6145 1.0262
O -1.5781 1.2180 -1.1758
Cl 2.6363 -1.0241 1.3211
O -0.4544 -1.4215 -0.2412
SMILES: O=C(CCl)OO[N+](=O)[O-]

25
C10H12O3
C -0.3077 -0.8355 -1.6618
H -2.1244 0.7601 2.4744
C 0.2959 0.6817 1.4117
O 1.6697 -2.9041 -3.9592
H 1.9133 -3.8358 -3.8932
H -2.6324 3.2467 0.7104
O -1.2819 1.9068 0.0903
C -2.1964 2.3051 1.0107
C -0.6702 0.6340 0.3076
C 0.0056 0.2596 -0.9754
C 0.8496 -2.6530 -2.9180
H 1.2065 -0.5723 -3.1640
H -3.3291 2.1404 2.7363
C 2.1064 0.7455 3.3659
O 0.5467 -3.4908 -2.1116
C 0.3662 -1.2263 -2.9361
H -1.0797 -1.5015 -1.2957
H -0.3240 -1.1495 -3.7811
C 1.1198 0.7071 2.2920
H 1.6762 1.1795 4.2664
H 0.7856 0.9324 -1.3122
H 2.9678 1.3434 3.0754
C -2.5640 1.6824 2.1304
H 2.4524 -0.2589 3.6022
H -1.4519 -0.0971 0.5346
SMILES: C=CO[C@H](C#CC)/C=C/CC(=O)O